**Calculated geometry and vibrations (gas phase, Å, at the energy minimum)**

OB(O)[C@@H]1CC[C@@H]1B(O)O, C4H10B2O4:

Harmonic vibrations (cm^-1): 28, 69, 116, 169, 193, 198, 248, 329, 366, 464, 528, 547, 582, 608, 636, 688, 704, 740, 743, 760, 894, 920, 942, 961, 1004, 1012, 1034, 1044, 1063, 1069, 1144, 1194, 1212, 1240, 1260, 1271, 1285, 1294, 1386, 1415, 1433, 1447, 1492, 1511, 3041, 3053, 3059, 3068, 3106, 3128, 3744, 3839, 3844, 3894
Zero-point energy: 425 kJ/mol
Entropy at 298.15 K (vibrations below 60 cm^-1 counted as 60): 415.5 J/(mol K)
Rotational constants (GHz): 1.833, 0.985, 0.792

20
OB(O)[C@@H]1CC[C@@H]1B(O)O
O 0.4336 -1.7910 0.9824
H -1.8235 -0.5183 0.2693
H 0.8632 -2.5803 1.3222
O 2.2230 -1.9713 -0.4841
H 1.3067 0.3548 -1.5511
H -0.3152 1.9220 -0.7823
O 0.0639 0.5935 2.3818
H -0.8775 0.0753 -2.5810
C -1.5822 0.1966 -0.5162
C -0.7812 -0.4734 -1.6454
H 0.0391 2.9486 2.5680
H -2.4803 0.7473 -0.7861
H 2.6603 -1.5863 -1.2431
B 1.1025 -1.2871 -0.1080
C -0.3177 1.0289 -0.1547
O -0.0753 2.7984 1.6266
H 0.0686 -0.3268 2.0938
C 0.5343 -0.0602 -0.9004
B -0.0872 1.4615 1.3440
H -0.9550 -1.5322 -1.8356

OB(O)[C@H]1CC[C@H]1C1CCC1, C8H15BO2:

Harmonic vibrations (cm^-1): 36, 69, 84, 98, 145, 169, 217, 323, 336, 387, 420, 479, 519, 576, 620, 675, 691, 758, 763, 790, 856, 900, 911, 937, 954, 959, 971, 991, 1007, 1015, 1031, 1041, 1060, 1096, 1110, 1169, 1200, 1219, 1230, 1247, 1253, 1256, 1263, 1266, 1272, 1279, 1282, 1293, 1323, 1410, 1415, 1426, 1482, 1486, 1490, 1507, 1517, 3018, 3030, 3042, 3045, 3052, 3060, 3066, 3067, 3106, 3114, 3115, 3130, 3130, 3848, 3890
Zero-point energy: 598 kJ/mol
Entropy at 298.15 K (vibrations below 60 cm^-1 counted as 60): 437.5 J/(mol K)
Rotational constants (GHz): 1.565, 0.822, 0.638

26
OB(O)[C@H]1CC[C@H]1C1CCC1
H 2.7018 -1.1390 -1.9480
O -1.4564 -2.4834 0.4090
H 0.5446 0.9145 2.0520
H 2.2554 -0.0302 -3.2566
H 0.1749 2.5409 1.4381
C 2.0286 -0.3336 -2.2374
H -0.6973 1.5494 -0.6658
C -0.1387 1.4989 1.4361
H 1.1374 -0.7182 0.2051
C 0.7691 0.0099 -0.5247
H -0.1316 -0.1143 -2.5096
H -1.8244 -2.2808 -0.4506
C -0.3532 0.8151 0.0686
O -0.7321 -1.5550 2.4205
C 1.9699 0.7603 -1.1493
C 0.5647 -0.6853 -1.8928
H 1.6427 1.7131 -1.5682
H -2.4778 0.0760 0.0301
H 0.2763 -1.7350 -1.8976
H -2.2676 2.0023 1.5286
C -1.6049 1.1779 1.7883
B -1.2668 -1.3660 1.1807
C -1.6027 0.0869 0.6842
H -1.8124 0.8528 2.8049
H 2.8507 0.9254 -0.5329
H -0.5501 -2.4826 2.5874

OB(O)[C@H]1CC[C@@H]1C1CCC1, C8H15BO2:

Harmonic vibrations (cm^-1): 17, 52, 87, 124, 138, 192, 221, 262, 339, 405, 479, 521, 527, 548, 596, 655, 678, 740, 777, 795, 848, 909, 913, 938, 941, 955, 961, 981, 992, 1017, 1029, 1040, 1066, 1109, 1148, 1166, 1199, 1216, 1228, 1249, 1258, 1258, 1262, 1265, 1270, 1278, 1291, 1299, 1376, 1383, 1394, 1442, 1485, 1487, 1492, 1508, 1520, 3006, 3030, 3032, 3052, 3057, 3059, 3066, 3070, 3106, 3112, 3116, 3116, 3131, 3845, 3880
Zero-point energy: 598 kJ/mol
Entropy at 298.15 K (vibrations below 60 cm^-1 counted as 60): 436.7 J/(mol K)
Rotational constants (GHz): 1.495, 0.819, 0.609

26
OB(O)[C@H]1CC[C@@H]1C1CCC1
C -0.6495 -1.8210 -1.0851
H 2.3342 0.9175 1.8686
H -2.7974 -2.1325 -1.3617
C -0.9589 -0.9912 0.1840
O 0.7089 3.1043 1.0889
H -1.5681 0.6630 -1.1030
O 0.1546 2.7791 -1.1539
H 1.2006 0.3478 -0.9278
H 0.1507 -1.3677 -1.6702
H 1.4521 -1.3742 2.3433
H -1.4658 -1.6358 0.9080
C 0.1376 -0.2302 0.8846
H -0.0886 3.7029 -1.0560
H -0.4423 -2.8821 -0.9623
C 2.2196 0.2802 0.9884
C -2.0335 -1.4048 -1.6315
B 0.6404 2.2620 0.0103
C -2.0141 -0.2194 -0.6427
H 3.1964 0.1573 0.5260
H -2.1131 -1.1806 -2.6924
H -0.2846 0.3044 1.7429
H 1.0714 2.6808 1.8672
C 1.0533 0.7509 0.0756
H 1.6321 -1.7878 0.6244
H -2.9448 0.0615 -0.1534
C 1.4090 -0.9844 1.3276

OB(O)[C@H]1CC[C@@H]1F, C4H8BFO2:

Harmonic vibrations (cm^-1): 29, 95, 135, 216, 302, 372, 445, 502, 552, 585, 602, 663, 770, 799, 929, 943, 970, 1011, 1031, 1040, 1086, 1107, 1129, 1214, 1226, 1249, 1256, 1268, 1320, 1394, 1415, 1436, 1490, 1513, 3040, 3068, 3077, 3085, 3138, 3151, 3848, 3873
Zero-point energy: 337 kJ/mol
Entropy at 298.15 K (vibrations below 60 cm^-1 counted as 60): 372.1 J/(mol K)
Rotational constants (GHz): 3.082, 1.527, 1.078

16
OB(O)[C@H]1CC[C@@H]1F
C -0.8398 -0.5826 1.0066
F -0.7498 1.9242 -1.2135
H -0.1308 -0.5945 1.8317
B 1.3513 -0.7587 -0.6330
O 2.0926 -0.1983 -1.6371
O 1.9416 -1.7003 0.1499
C -1.5418 0.7895 0.8564
C -0.4182 1.1699 -0.1009
H -1.7011 1.4070 1.7362
H 0.4038 1.6839 0.3992
H -1.4738 -1.4610 1.0711
H -0.7921 -0.6358 -1.1587
H 1.6102 0.4627 -2.1355
H -2.4706 0.6861 0.2979
H 2.8463 -1.8719 -0.1220
C -0.1279 -0.3205 -0.3483